Proton affinities, calculated (gas phase, 298.15 K, from a machine-learned potential, ±2 kJ/mol)

COC(=O)COC(=O)C(N)[N+](=O)[O-]:

| ion formed | atom | proton affinity (kJ/mol) |
| --- | --- | --- |
| COC(=O)COC(=O)C([NH3+])[N+](=O)[O-] | N | 871.9 |
| COC(=[OH+])COC(=O)C(N)[N+](=O)[O-] | O | 854.4 |
| COC(=O)COC(=[OH+])C(N)[N+](=O)[O-] | O | 817.7 |
| C[OH+]C(=O)COC(=O)C(N)[N+](=O)[O-] | O | 790.2 |

COC(N)C(=O)OCBr:

| ion formed | atom | proton affinity (kJ/mol) |
| --- | --- | --- |
| COC([NH3+])C(=O)OCBr | N | 884.8 |
| COC(N)C(=[OH+])OCBr | O | 837.3 |
| C[OH+]C(N)C(=O)OCBr | O | 833.4 |

COC(N)C(=O)OCC#N:

| ion formed | atom | proton affinity (kJ/mol) |
| --- | --- | --- |
| COC([NH3+])C(=O)OCC#N | N | 873.5 |
| C[OH+]C(N)C(=O)OCC#N | O | 821.3 |
| COC(N)C(=[OH+])OCC#N | O | 813.4 |
| COC(N)C(=O)OCC#[NH+] | N | 781.8 |

COC(N)C(=O)OCC(=O)O:

| ion formed | atom | proton affinity (kJ/mol) |
| --- | --- | --- |
| COC([NH3+])C(=O)OCC(=O)O | N | 916.7 |
| COC(N)C(=[OH+])OCC(=O)O | O | 855.4 |